Computed isomers of C12H9NO5 (isolated molecules, 298.15 K, machine-learned potential, ±1.2 kJ/mol):

{"isomer": "C=C/C=C(/C(=O)C(=O)O)c1ccc([N+](=O)[O-])cc1", "delta_h_relative_to_the_lowest_isomer_listed_kj_per_mol": 0}
{"isomer": "C=C/C=C(\\C(=O)C(=O)O)c1ccc([N+](=O)[O-])cc1", "delta_h_relative_to_the_lowest_isomer_listed_kj_per_mol": 12}